Calculated positions (Å), displacements from the relaxed shape (Å), forces (eV/Å, ±0.009) and work on the way back, half of force times distance (eV), distorted molecules. Atoms in the order of the SMILES, hydrogens last

## O=CC/C(O)=C/c1ccccc1

atom x y z dx dy dz Fx Fy Fz work
O1 -1.464 2.810 2.719 0.022 -0.056 0.009 1.807 1.404 0.013 0.019
C2 -0.264 3.092 2.520 0.042 0.015 -0.011 -4.576 1.905 1.446 0.090
C3 0.590 2.115 2.024 -0.085 0.080 -0.041 5.137 -2.129 1.476 0.334
C4 0.158 0.925 1.363 0.081 0.011 0.100 -3.653 -2.937 -3.356 0.332
O5 -1.056 0.351 1.867 -0.016 0.008 0.079 2.937 -1.392 -1.733 0.098
C6 0.644 0.444 0.113 -0.021 -0.021 -0.029 0.970 4.247 5.783 0.139
C7 0.296 -0.608 -0.645 0.040 0.015 0.102 -2.408 -5.264 -5.666 0.377
C8 -0.871 -1.517 -0.607 -0.033 -0.050 -0.094 1.400 5.116 7.068 0.483
C9 -1.127 -2.487 -1.421 0.029 -0.015 -0.003 0.111 -2.352 -3.927 -0.025
C10 -0.353 -2.652 -2.615 0.045 0.010 -0.047 0.040 3.534 4.615 0.090
C11 0.687 -1.790 -2.812 -0.006 0.044 -0.002 0.811 -1.264 -1.552 0.029
C12 0.997 -0.845 -1.872 -0.017 -0.016 0.036 1.404 2.594 1.460 0.006
H13 0.147 4.124 2.761 0.036 0.050 0.011 -0.444 -1.059 -0.175 0.035
H14 1.440 2.530 1.533 -0.037 0.011 0.024 0.525 0.553 -0.787 0.016
H15 1.170 1.710 2.956 0.043 0.074 -0.027 -0.911 0.777 -0.718 -0.019
H16 -1.565 0.975 2.336 -0.052 -0.056 0.057 -0.558 1.630 0.856 0.007
H17 1.575 0.951 -0.142 0.003 -0.028 0.002 -0.168 -0.063 -0.233 0.000
H18 -1.414 -1.348 0.393 0.020 -0.013 0.018 0.269 -0.632 -1.859 0.010
H19 -1.962 -3.121 -1.267 0.042 -0.008 -0.046 -0.573 -0.488 0.187 0.014
H20 -0.632 -3.375 -3.195 0.021 0.071 0.073 -1.110 -3.978 -3.683 0.287
H21 1.336 -1.967 -3.696 0.042 0.003 0.002 -0.496 0.549 0.697 0.009
H22 1.833 -0.137 -2.081 -0.031 0.051 0.020 -0.513 -0.750 0.086 0.010

Sum of the work: 2.340 eV. Energy above the relaxed shape: 2.298 eV

## C=C[C@H](C#N)OC(=O)CN(C)C

atom x y z dx dy dz Fx Fy Fz work
C1 -1.761 -3.549 2.193 -0.007 0.006 0.006 -0.965 0.636 -1.089 -0.002
C2 -1.772 -2.678 1.160 -0.006 0.014 -0.016 0.271 -1.270 1.475 0.022
C3 -0.559 -2.084 0.555 -0.011 -0.031 -0.029 0.226 1.839 2.965 0.073
C4 0.673 -2.425 1.276 -0.019 0.017 0.002 1.168 -0.785 0.370 0.017
N5 1.649 -2.746 1.827 0.000 0.013 -0.011 -1.024 0.403 -0.489 -0.005
O6 -0.692 -0.627 0.679 0.032 0.005 0.006 -0.721 -0.254 0.330 0.011
C7 0.021 0.133 -0.170 -0.005 0.037 0.030 1.639 -2.652 -1.999 0.083
O8 0.755 -0.402 -1.010 -0.006 0.001 -0.004 -1.228 1.394 1.412 -0.002
C9 -0.241 1.571 0.057 -0.018 -0.008 0.036 1.160 1.174 -2.999 0.069
N10 0.501 2.528 -0.842 -0.012 0.040 -0.031 -0.062 -1.221 3.099 0.072
C11 1.931 2.461 -0.588 -0.018 0.016 0.001 0.224 -2.081 -0.500 0.019
C12 0.180 2.386 -2.191 0.012 -0.018 0.028 -0.609 0.493 -2.897 0.049
H13 -0.853 -3.844 2.651 -0.021 0.005 -0.020 0.692 -0.214 0.400 0.012
H14 -2.687 -4.007 2.551 -0.014 -0.016 0.004 0.391 0.304 -0.162 0.005
H15 -2.689 -2.416 0.704 0.002 -0.015 0.005 -0.753 0.315 -0.471 0.004
H16 -0.465 -2.331 -0.427 -0.027 -0.009 0.041 0.354 -0.598 -2.861 0.061
H17 -0.027 1.782 1.044 -0.022 0.002 -0.028 0.504 0.579 2.133 0.035
H18 -1.274 1.741 -0.100 0.022 -0.003 0.009 -1.182 0.122 -0.087 0.014
H19 2.143 2.588 0.458 -0.010 0.029 -0.017 -0.089 -0.198 0.550 0.007
H20 2.390 1.459 -0.963 -0.024 -0.057 -0.025 -0.569 1.609 0.606 0.047
H21 2.407 3.278 -1.060 -0.002 -0.004 0.053 0.510 0.761 -0.825 0.024
H22 -0.923 2.463 -2.321 -0.010 -0.027 0.010 0.612 -0.011 0.035 0.003
H23 0.502 1.435 -2.706 0.003 -0.038 -0.014 -0.058 0.751 0.567 0.018
H24 0.631 3.269 -2.745 0.003 0.028 -0.002 -0.494 -1.096 0.438 0.017

Sum of the work: 0.652 eV. Energy above the relaxed shape: 0.648 eV

## CC#CCSCSC

atom x y z dx dy dz Fx Fy Fz work
C1 0.418 3.343 2.001 -0.020 0.091 0.005 1.927 -2.964 -2.785 0.161
C2 0.807 2.064 1.296 -0.027 0.051 -0.036 -1.309 3.775 1.784 -0.082
C3 1.182 1.087 0.760 0.001 0.092 -0.026 0.718 -3.744 -2.003 0.146
C4 1.508 -0.159 0.041 -0.048 0.081 -0.072 3.277 -1.094 2.191 0.202
S5 0.493 -1.697 0.649 -0.019 -0.049 0.071 0.142 2.623 -1.849 0.131
C6 -1.101 -0.988 -0.083 -0.029 0.029 -0.073 -0.147 1.090 3.751 0.119
S7 -1.259 -0.746 -1.797 -0.049 0.016 -0.008 0.501 -0.791 -0.376 0.017
C8 -1.085 -2.486 -2.252 -0.007 -0.014 0.081 0.555 -0.614 -4.422 0.177
H9 0.807 4.135 1.434 -0.042 0.021 -0.040 0.191 1.303 -0.510 -0.020
H10 0.876 3.245 2.900 0.076 -0.027 -0.121 1.274 0.359 2.857 0.129
H11 -0.587 3.328 2.118 0.058 -0.024 0.103 -3.050 0.462 0.258 0.081
H12 1.501 0.008 -1.035 0.000 0.125 -0.066 -0.381 -0.481 0.082 0.033
H13 2.688 -0.450 0.341 0.116 0.086 -0.033 -3.116 0.647 -0.867 0.139
H14 -1.308 0.009 0.514 -0.043 0.060 0.060 0.588 -1.711 -1.437 0.107
H15 -1.818 -1.683 0.364 0.008 0.043 0.036 -0.242 -0.005 -0.537 0.011
H16 -0.984 -2.420 -3.529 0.052 0.041 -0.109 -0.386 -0.227 3.475 0.204
H17 -2.043 -3.045 -2.093 -0.099 0.003 -0.081 1.130 0.322 0.219 0.064
H18 -0.112 -3.032 -1.978 0.055 -0.115 -0.038 -1.671 1.052 0.168 0.110

Sum of the work: 1.728 eV. Energy above the relaxed shape: 1.897 eV

## COCC[C@H](Br)C=O

atom x y z dx dy dz Fx Fy Fz work
C1 0.476 -1.567 -2.163 -0.065 -0.054 0.081 2.390 5.996 -3.731 0.391
O2 -0.148 -0.624 -1.283 -0.041 0.084 0.002 0.101 -2.049 0.689 0.087
C3 0.211 -1.009 0.016 -0.058 0.050 -0.012 1.553 -1.265 1.930 0.088
C4 -0.432 -0.148 1.105 0.003 -0.023 0.121 -4.909 2.397 -9.187 0.591
C5 -0.122 1.286 0.923 0.021 -0.044 0.220 1.057 -0.437 -6.403 0.684
Br6 1.702 1.734 1.072 -0.037 -0.043 0.058 1.845 0.208 0.420 0.026
C7 -0.833 2.292 1.570 0.085 0.001 -0.003 -7.226 -3.741 5.744 0.318
O8 -1.806 1.817 2.387 -0.067 -0.116 0.008 4.339 3.217 -3.477 0.346
H9 0.313 -2.584 -2.163 0.032 -0.017 -0.049 -0.837 -2.135 1.034 0.021
H10 1.653 -1.304 -2.153 0.025 0.104 0.020 -2.439 -1.021 0.070 0.083
H11 0.112 -1.141 -3.205 -0.101 0.040 0.019 0.847 -1.214 1.804 0.050
H12 1.377 -0.933 0.160 0.021 0.047 0.020 -1.877 -0.241 -0.454 0.030
H13 -0.071 -2.120 0.284 -0.054 -0.025 0.044 0.417 1.875 -0.833 0.053
H14 -0.175 -0.489 1.918 -0.007 -0.124 -0.094 2.346 -3.312 8.498 0.202
H15 -1.596 -0.238 0.951 -0.081 0.019 0.060 2.153 0.122 0.580 0.069
H16 -0.250 1.496 -0.362 0.052 -0.076 -0.016 -0.044 -0.445 3.489 0.012
H17 -0.699 3.301 1.390 -0.018 -0.054 -0.031 0.283 2.043 -0.175 0.055

Sum of the work: 3.105 eV. Energy above the relaxed shape: 3.287 eV